# Bond strengths (calculated, isolated molecules, 298.15 K, ±0.4 kcal/mol)

## CC(=N)C(C)(C)C

bond: radicals formed | bond dissociation enthalpy (kcal/mol)
- C-C: C[C](C)C(C)=N + methyl radical ([CH3]) | 76.3
- C-C: C[C]=N + tert-butyl radical (C[C](C)C) | 83.6
- C-C: methyl radical ([CH3]) + CC(C)(C)[C]=N | 87.2
- N-H: CC(=[N])C(C)(C)C + hydrogen atom ([H]) | 89.5
- C-H: [CH2]C(=N)C(C)(C)C + hydrogen atom ([H]) | 93.2
- C-H: [CH2]C(C)(C)C(C)=N + hydrogen atom ([H]) | 101.7

## O=[N+]([O-])COCS

- C-N: O=[N+][O-] + [CH2]OCS | 59.2
- C-S: [CH2]OC[N+](=O)[O-] + sulfanyl radical ([SH]) | 74.7
- C-O: [O]C[N+](=O)[O-] + [CH2]S | 81.7
- C-O: [CH2][N+](=O)[O-] + [O]CS | 86.4
- S-H: O=[N+]([O-])COC[S] + hydrogen atom ([H]) | 87.3
- C-H: O=[N+]([O-])[CH]OCS + hydrogen atom ([H]) | 93.7
- C-H: O=[N+]([O-])CO[CH]S + hydrogen atom ([H]) | 96.9